**Bond lengths and angles of O=C[C@@H]1CCC[C@@H]2NCC[C@H]12, computed (isolated molecules, atoms numbered as in the SMILES, hydrogens last)**

bond	length (Å)
O1=C2	1.207
C2-C3	1.505
C3-C4	1.521
C4-C5	1.524
C5-C6	1.524
C6-C7	1.530
C7-N8	1.461
N8-C9	1.475
C9-C10	1.542
C10-C11	1.537
C11-C3	1.535
C11-C7	1.528
C2-H12	1.107
C3-H13	1.099
C4-H14	1.092
C4-H15	1.090
C5-H16	1.090
C5-H17	1.095
C6-H18	1.092
C6-H19	1.094
C7-H20	1.093
N8-H21	1.011
C9-H22	1.094
C9-H23	1.089
C10-H24	1.090
C10-H25	1.088
C11-H26	1.092

angle	value (degrees)
O1-C2-C3	124.9
C2-C3-C4	113.1
C2-C3-C11	108.9
C4-C3-C11	113.5
C3-C4-C5	110.4
C4-C5-C6	110.2
C5-C6-C7	111.8
C6-C7-N8	114.4
C6-C7-C11	112.0
N8-C7-C11	100.9
C7-N8-C9	107.2
N8-C9-C10	104.9
C9-C10-C11	104.4
C10-C11-C3	115.8